Conformers, computed (gas phase, atoms numbered as in the SMILES, hydrogens last, from a machine-learned potential, ±0.004 eV)

**CC(=O)C[C@@H]1CC[C@@H](B(O)O)CC1**

conformer,shape,relative energy (eV)
1,C1-C2-C4-C5 -164°; C2-C4-C5-C6 -168°; C7-C8-B9-O10 -6°; C8-B9-O10-H25 1°; C8-B9-O11-H26 180°; C4 on C5 equatorial; B9 on C8 equatorial,0.000
2,C1-C2-C4-C5 59°; C2-C4-C5-C6 -180°; C7-C8-B9-O10 -50°; C8-B9-O10-H25 -180°; C8-B9-O11-H26 0°; C4 on C5 equatorial; B9 on C8 equatorial,0.025
3,C1-C2-C4-C5 167°; C2-C4-C5-C6 -70°; C7-C8-B9-O10 147°; C8-B9-O10-H25 179°; C8-B9-O11-H26 -179°; C4 on C5 equatorial; B9 on C8 equatorial,0.130
4,C1-C2-C4-C5 -83°; C2-C4-C5-C6 -65°; C7-C8-B9-O10 -22°; C8-B9-O10-H25 2°; C8-B9-O11-H26 -2°; C4 on C5 equatorial; B9 on C8 equatorial,0.137

**CC(=O)C[C@@H]1CC[C@@H](Br)CC1**

conformer,shape,relative energy (eV)
1,C1-C2-C4-C5 166°; C2-C4-C5-C6 -69°; C4 on C5 equatorial; Br9 on C8 equatorial,0.000
2,C1-C2-C4-C5 -68°; C2-C4-C5-C6 -58°; C4 on C5 equatorial; Br9 on C8 equatorial,0.043
3,C1-C2-C4-C5 -180°; C2-C4-C5-C6 63°; C4 on C5 equatorial; Br9 on C8 equatorial,0.055
4,C1-C2-C4-C5 -108°; C2-C4-C5-C6 55°; C4 on C5 equatorial; Br9 on C8 equatorial,0.080

**CC(=O)C[C@@H]1CC[C@H](C(C)=O)CC1**

conformer,shape,relative energy (eV)
1,C1-C2-C4-C5 167°; C2-C4-C5-C6 -68°; C7-C8-C9-C10 50°; C4 on C5 equatorial; C9 on C8 axial,0.000
2,C1-C2-C4-C5 -169°; C2-C4-C5-C6 -167°; C7-C8-C9-C10 150°; C4 on C5 axial; C9 on C8 equatorial,0.047
3,C1-C2-C4-C5 170°; C2-C4-C5-C6 -71°; C7-C8-C9-C10 150°; C4 on C5 axial; C9 on C8 equatorial,0.050
4,C1-C2-C4-C5 67°; C2-C4-C5-C6 176°; C7-C8-C9-C10 -84°; C4 on C5 axial; C9 on C8 equatorial,0.109
5,C1-C2-C4-C5 -65°; C2-C4-C5-C6 -55°; C7-C8-C9-C10 179°; C4 on C5 axial; C9 on C8 equatorial,0.110

**CC(=O)C[C@@H]1CC[C@@H](C(C)=O)CC1**

conformer,shape,relative energy (eV)
1,C1-C2-C4-C5 169°; C2-C4-C5-C6 -69°; C7-C8-C9-C10 -57°; C4 on C5 equatorial; C9 on C8 equatorial,0.000
2,C1-C2-C4-C5 -168°; C2-C4-C5-C6 -168°; C7-C8-C9-C10 -69°; C4 on C5 equatorial; C9 on C8 equatorial,0.016
3,C1-C2-C4-C5 -169°; C2-C4-C5-C6 -168°; C7-C8-C9-C10 45°; C4 on C5 equatorial; C9 on C8 equatorial,0.026
4,C1-C2-C4-C5 -59°; C2-C4-C5-C6 -58°; C7-C8-C9-C10 -150°; C4 on C5 equatorial; C9 on C8 equatorial,0.029
5,C1-C2-C4-C5 68°; C2-C4-C5-C6 -180°; C7-C8-C9-C10 45°; C4 on C5 equatorial; C9 on C8 equatorial,0.076

**CC(=O)C[C@@H]1CC[C@H](C2CC2)CC1**

conformer,shape,relative energy (eV)
1,C1-C2-C4-C5 168°; C2-C4-C5-C6 -70°; C7-C8-C9-C10 83°; C4 on C5 equatorial; C9 on C8 axial,0.000
2,C1-C2-C4-C5 170°; C2-C4-C5-C6 -70°; C7-C8-C9-C10 83°; C4 on C5 axial; C9 on C8 equatorial,0.013
3,C1-C2-C4-C5 -60°; C2-C4-C5-C6 -59°; C7-C8-C9-C10 81°; C4 on C5 equatorial; C9 on C8 axial,0.025
4,C1-C2-C4-C5 -72°; C2-C4-C5-C6 -56°; C7-C8-C9-C10 83°; C4 on C5 axial; C9 on C8 equatorial,0.033

**CC(=O)C[C@@H]1CC[C@@H](C2CC2)CC1**

conformer,shape,relative energy (eV)
1,C1-C2-C4-C5 -166°; C2-C4-C5-C6 -168°; C7-C8-C9-C10 -84°; C4 on C5 equatorial; C9 on C8 equatorial,0.000
2,C1-C2-C4-C5 179°; C2-C4-C5-C6 64°; C7-C8-C9-C10 -154°; C4 on C5 equatorial; C9 on C8 equatorial,0.066
3,C1-C2-C4-C5 -166°; C2-C4-C5-C6 -167°; C7-C8-C9-C10 82°; C4 on C5 equatorial; C9 on C8 equatorial,0.071
4,C1-C2-C4-C5 -104°; C2-C4-C5-C6 57°; C7-C8-C9-C10 -83°; C4 on C5 equatorial; C9 on C8 equatorial,0.075